Enthalpies of isomers, computed (gas phase, 298.15 K, ±0.2 kcal/mol):

C15H22N6O

isomer: ΔH relative to the lowest isomer listed (kcal/mol)
CN[C@H]1CCC[C@@H](C)[C@@H]1Cn1ncnc1Oc1cnccn1: 0.0
CN[C@H]1CCC[C@H](C)[C@@H]1Cn1ncnc1Oc1cnccn1: 0.8
CN[C@H]1CCC[C@@H](C)[C@H]1Cn1ncnc1Oc1cnccn1: 0.8
CN[C@H]1CCC[C@H](C)[C@H]1Cn1ncnc1Oc1cnccn1: 0.9

C5H9O3P

CP(C)[C@H]1O[C@@H]1C(=O)O: 0.0
CP(C)[C@H]1O[C@H]1C(=O)O: 1.0

C8H18N2

CC(C)C/N=C/CN(C)C: 0.0
CC(C)C/N=C\CN(C)C: 3.5